Reaction enthalpies from bond strengths (computed, isolated molecules, 298.15 K, bond dissociation enthalpies in kcal/mol, ±0.4 kcal/mol)

NCC=C=CC=O + [H][H] → CC=C=CC=O + N; broken C-N in NCC=C=CC=O 73.8, H-H in [H][H] 104.1; formed C-H in CC=C=CC=O 89.7, N-H in N 107.2; ΔH 177.9 - 196.9 = -19.0 kcal/mol

NCC=C=CCCl + Cl → ClCl + CC=C=CCN; broken Cl-C in NCC=C=CCCl 71.4, Cl-H in Cl 103.0; formed Cl-Cl in ClCl 57.8, C-H in CC=C=CCN 88.8; ΔH 174.4 - 146.6 = 27.8 kcal/mol